Enthalpies of isomers of C10H11BrN2O2 (calculated, gas phase, 298.15 K, ±0.011 eV)

isomer                              ΔH relative to the lowest isomer listed (eV)
CN(/C=C/c1ccc([N+](=O)[O-])cc1)CBr  0.000
CN(/C=C\c1ccc([N+](=O)[O-])cc1)CBr  0.185